# Tautomers (computed, isolated molecules, 298.15 K, from a machine-learned potential, ±0.018 eV)

{"tautomer_a": "C=C(O)OC(=O)CC=O", "tautomer_b": "CC(=O)OC(=O)CC=O", "delta_h_a_to_b_ev": -0.847, "delta_g_a_to_b_ev": -0.867}
{"tautomer_a": "C=C(O)OC(=O)C=CO", "tautomer_b": "CC(=O)OC(=O)CC=O", "delta_h_a_to_b_ev": -0.663, "delta_g_a_to_b_ev": -0.733}
{"tautomer_a": "C=C(O)OC(O)=CC=O", "tautomer_b": "CC(=O)OC(=O)CC=O", "delta_h_a_to_b_ev": -1.131, "delta_g_a_to_b_ev": -1.187}
{"tautomer_a": "CC(=O)OC(=O)C=CO", "tautomer_b": "CC(=O)OC(=O)CC=O", "delta_h_a_to_b_ev": 0.100, "delta_g_a_to_b_ev": 0.068}